Conformers (calculated, gas phase, atoms numbered as in the SMILES, hydrogens last, ±0.004 eV)

**CN(C)COc1cccc(C(C)(C)C)c1**

conformer,shape,relative energy (eV)
1,C1-N2-C4-O5 64°; N2-C4-O5-C6 -180°; C4-O5-C6-C7 0°; C9-C10-C11-C12 -120°,0.000
2,C1-N2-C4-O5 64°; N2-C4-O5-C6 -180°; C4-O5-C6-C7 -180°; C9-C10-C11-C12 -180°,0.005
3,C1-N2-C4-O5 -174°; N2-C4-O5-C6 76°; C4-O5-C6-C7 170°; C9-C10-C11-C12 -121°,0.046
4,C1-N2-C4-O5 -62°; N2-C4-O5-C6 -77°; C4-O5-C6-C7 10°; C9-C10-C11-C12 0°,0.062

**[N-]=[N+]=N/C=C/C(=O)O**

conformer,shape,relative energy (eV)
1,N2-N3-C4-C5 180°; C4-C5-C6-O7 0°; C5-C6-O8-H11 180°,0.000
2,N2-N3-C4-C5 180°; C4-C5-C6-O7 180°; C5-C6-O8-H11 -180°,0.022
3,N2-N3-C4-C5 -180°; C4-C5-C6-O7 0°; C5-C6-O8-H11 0°,0.231